## Conformers (calculated, gas phase, atoms numbered as in the SMILES, hydrogens last, ±0.4 kJ/mol)

### OCCc1cc[nH]c1CO[C@H]1CCC[C@H]2CCCN[C@@H]21

conformer: shape, energy above the lowest (kJ/mol)
1: H21-O1-C2-C3 52°; O1-C2-C3-C4 -57°; C2-C3-C4-C5 -80°; N7-C8-C9-O10 27°; C8-C9-O10-C11 63°; hydrogen bond N7-H···N19 2.08 Å, 0.0
2: H21-O1-C2-C3 64°; O1-C2-C3-C4 -79°; C2-C3-C4-C5 -104°; N7-C8-C9-O10 89°; C8-C9-O10-C11 -45°; hydrogen bond O1-H···O10 1.94 Å; hydrogen bond N7-H···N19 2.16 Å, 6.6
3: H21-O1-C2-C3 -59°; O1-C2-C3-C4 -177°; C2-C3-C4-C5 93°; N7-C8-C9-O10 23°; C8-C9-O10-C11 64°; hydrogen bond N7-H···N19 2.05 Å, 11.5
4: H21-O1-C2-C3 54°; O1-C2-C3-C4 -59°; C2-C3-C4-C5 -81°; N7-C8-C9-O10 -46°; C8-C9-O10-C11 -67°, 13.9
5: H21-O1-C2-C3 51°; O1-C2-C3-C4 -59°; C2-C3-C4-C5 89°; N7-C8-C9-O10 36°; C8-C9-O10-C11 -173°, 21.2

### OCCc1cc[nH]c1CO[C@H]1CCC[C@@H]2CCCN[C@H]21

1: H21-O1-C2-C3 -60°; O1-C2-C3-C4 73°; C2-C3-C4-C5 94°; N7-C8-C9-O10 -82°; C8-C9-O10-C11 123°; O10 on C11 axial; C16 on C15 equatorial; N19 on C20 equatorial; C14 on C15 equatorial; C11 on C20 equatorial; hydrogen bond O1-H···O10 2.01 Å, 0.0
2: H21-O1-C2-C3 -55°; O1-C2-C3-C4 -59°; C2-C3-C4-C5 -68°; N7-C8-C9-O10 104°; C8-C9-O10-C11 170°; O10 on C11 axial; C16 on C15 equatorial; N19 on C20 equatorial; C14 on C15 equatorial; C11 on C20 equatorial; hydrogen bond O1-H···N19 1.98 Å, 1.6
3: H21-O1-C2-C3 -54°; O1-C2-C3-C4 59°; C2-C3-C4-C5 -86°; N7-C8-C9-O10 -58°; C8-C9-O10-C11 164°; O10 on C11 axial; C16 on C15 equatorial; N19 on C20 equatorial; C14 on C15 equatorial; C11 on C20 equatorial, 8.1
4: H21-O1-C2-C3 -60°; O1-C2-C3-C4 -179°; C2-C3-C4-C5 93°; N7-C8-C9-O10 101°; C8-C9-O10-C11 -65°; O10 on C11 axial; C16 on C15 equatorial; N19 on C20 equatorial; C14 on C15 equatorial; C11 on C20 equatorial, 15.4
5: H21-O1-C2-C3 57°; O1-C2-C3-C4 -58°; C2-C3-C4-C5 -82°; N7-C8-C9-O10 -37°; C8-C9-O10-C11 -69°; hydrogen bond N7-H···N19 1.97 Å, 31.4

### COC(=O)C[SiH2][S@](C)=O

1: C1-O2-C3-O4 8°; O2-C3-C5-Si6 145°; C3-C5-Si6-S7 -52°; C5-Si6-S7-C8 106°, 0.0
2: C1-O2-C3-O4 -1°; O2-C3-C5-Si6 -84°; C3-C5-Si6-S7 -39°; C5-Si6-S7-C8 -58°, 4.6
3: C1-O2-C3-O4 -8°; O2-C3-C5-Si6 -69°; C3-C5-Si6-S7 -39°; C5-Si6-S7-C8 176°, 5.2
4: C1-O2-C3-O4 1°; O2-C3-C5-Si6 178°; C3-C5-Si6-S7 -175°; C5-Si6-S7-C8 165°, 5.4
5: C1-O2-C3-O4 -2°; O2-C3-C5-Si6 -171°; C3-C5-Si6-S7 60°; C5-Si6-S7-C8 152°, 5.5

### O=[N+]([O-])[C@H](CCl)c1ccccc1

1: O1-N2-C4-C5 42°; N2-C4-C5-Cl6 64°; N2-C4-C7-C8 -119°, 0.0
2: O1-N2-C4-C5 -147°; N2-C4-C5-Cl6 170°; N2-C4-C7-C8 -118°, 3.2
3: O1-N2-C4-C5 130°; N2-C4-C5-Cl6 -62°; N2-C4-C7-C8 55°, 13.3
4: O1-N2-C4-C5 -63°; N2-C4-C5-Cl6 -57°; N2-C4-C7-C8 -63°, 16.4

### CSc1cc(P(C)C)c2c(c1C)CCSCO2

1: C1-S2-C3-C4 -108°; C4-C5-P6-C7 10°, 0.0
2: C1-S2-C3-C4 -109°; C4-C5-P6-C7 -109°, 7.2
3: C1-S2-C3-C4 -109°; C4-C5-P6-C7 -12°, 10.7
4: C1-S2-C3-C4 71°; C4-C5-P6-C7 126°, 12.5

### NCP(=O)(O)O

1: H7-N1-C2-P3 76°; N1-C2-P3-O4 173°; C2-P3-O5-H11 -32°; C2-P3-O6-H12 -141°; hydrogen bond O5-H···N1 2.22 Å, 0.0
2: H7-N1-C2-P3 170°; N1-C2-P3-O4 70°; C2-P3-O5-H11 45°; C2-P3-O6-H12 -128°, 1.0
3: H7-N1-C2-P3 -63°; N1-C2-P3-O4 -57°; C2-P3-O5-H11 141°; C2-P3-O6-H12 -139°, 2.3
4: H7-N1-C2-P3 59°; N1-C2-P3-O4 180°; C2-P3-O5-H11 -144°; C2-P3-O6-H12 139°, 4.0